## Computed electron affinities of radicals (isolated molecules, 298.15 K, ±0.02 eV)

| radical | anion | electron affinity (eV) |
| --- | --- | --- |
| [O]N=CCC1CCCN1 | [O-]N=CCC1CCCN1 | 1.588 |
| ON=CCC1CCC[N]1 | ON=CCC1CCC[N-]1 | 1.068 |